# Electron affinities of radicals (calculated, gas phase, 298.15 K, ±2 kJ/mol)

radical: anion, electron affinity (kJ/mol)
OCCC1CCC=C1[S]: OCCC1CCC=C1[S-], 245.2